# Tautomers, computed (isolated molecules, 298.15 K, ±1.2 to 4 kJ/mol)

tautomer A: tautomer B, ΔH (A to B) (kJ/mol), ΔG (A to B) (kJ/mol)
- CC(C)(C)C1CC(C(N)=O)=C(O)O1: CC(C)(C)C1CC(C(N)=O)C(=O)O1, -51, -50
- CC(C)(C)C1CC(C(=N)O)=C(O)O1: CC(C)(C)C1CC(C(N)=O)C(=O)O1, -111, -113
- CC(C)(C)C1CC(C(=N)O)C(=O)O1: CC(C)(C)C1CC(C(N)=O)C(=O)O1, -59, -60
- CC(C)(C)C1CC(=C(N)O)C(=O)O1: CC(C)(C)C1CC(C(N)=O)C(=O)O1, -41, -43
- CSC=C(N)S: CSCC(N)=S, -57, -54
- CSCC(=N)S: CSCC(N)=S, -42, -41
- NCC1CCCCC1=C(N)O: NCC1CCCCC1C(N)=O, -98, -99
- N=C(O)C1CCCCC1CN: NCC1CCCCC1C(N)=O, -67, -70
- COC(O)=CC(C)C1NCCCN1: COC(=O)CC(C)C1NCCCN1, -94, -94
- O=C(N=c1cccc[nH]1)Nc1cnnn1CSc1cncnc1: O=C(Nc1ccccn1)Nc1cnnn1CSc1cncnc1, -26, -25
- O=C(N=c1cn[nH]n1CSc1cncnc1)Nc1ccccn1: O=C(Nc1ccccn1)Nc1cnnn1CSc1cncnc1, -78, -76
- OC(=Nc1cnnn1CSc1cncnc1)N=c1cccc[nH]1: O=C(Nc1ccccn1)Nc1cnnn1CSc1cncnc1, -72, -72
- O=C(N=c1cccc[nH]1)N=c1cn[nH]n1CSc1cncnc1: O=C(Nc1ccccn1)Nc1cnnn1CSc1cncnc1, -135, -133
- CSc1ccc(C(=N)O)s1: CSc1ccc(C(N)=O)s1, -47, -49
- C=C(O)NC1CCC(Br)(COc2ccc(OCC)cc2)NC1: CCOc1ccc(OCC2(Br)CCC(NC(C)=O)CN2)cc1, -117, -118
- CCOc1ccc(OCC2(Br)CCC(N=C(C)O)CN2)cc1: CCOc1ccc(OCC2(Br)CCC(NC(C)=O)CN2)cc1, -60, -64